Calculated isomers of C8H15N (gas phase, 298.15 K, ±0.19 kcal/mol)

isomer	relative enthalpy (kcal/mol)
CC(C)(C)/C=C/C=C/N	0.0
CC(C)(C)/C=C/C=C\N	0.2
CC(C)(C)/C=C\C=C\N	3.4
CC(C)(C)/C=C\C=C/N	3.8